## Geometry and vibrations, computed (isolated molecules, Å, at the energy minimum)

### CN(C)[C@@H]1C[C@H]2CCCC[C@@H]2C[C@@H]1S, C12H23NS

Vibrational wavenumbers, cm⁻¹: 49, 78, 91, 121, 161, 185, 209, 238, 255, 261, 299, 318, 324, 336, 347, 353, 429, 445, 468, 493, 521, 560, 569, 641, 693, 782, 834, 857, 872, 874, 888, 905, 933, 946, 983, 994, 1042, 1056, 1066, 1068, 1070, 1096, 1116, 1121, 1136, 1141, 1153, 1166, 1186, 1217, 1221, 1232, 1260, 1277, 1288, 1296, 1309, 1315, 1319, 1332, 1345, 1351, 1367, 1382, 1383, 1384, 1390, 1401, 1403, 1414, 1442, 1473, 1485, 1487, 1491, 1494, 1496, 1499, 1506, 1508, 1513, 1524, 2678, 2875, 2936, 2943, 2981, 3000, 3008, 3017, 3022, 3024, 3027, 3034, 3058, 3060, 3069, 3073, 3078, 3084, 3088, 3095, 3101, 3134, 3149
Zero-point energy: 885.6 kJ/mol
Entropy at 298.15 K (vibrations below 60 cm^-1 counted as 60): 491.1 J/(mol K)
Rotational constants (GHz): 1.048, 0.388, 0.338

37
CN(C)[C@@H]1C[C@H]2CCCC[C@@H]2C[C@@H]1S C12H23NS
H -1.16 -1.89 1.78
H -0.36 -1.59 -2.91
H -1.26 0.22 4.65
N -0.82 0.64 2.66
H -0.44 2.17 4.02
C -0.01 1.77 3.10
H 0.39 2.38 -2.01
H 1.55 -1.02 -4.37
H 1.06 -2.51 -2.43
H -0.07 0.78 -3.86
C 0.81 1.37 -1.99
C -0.10 1.07 0.34
H 1.03 1.47 3.32
H -1.69 -1.06 3.53
H -2.92 0.21 1.54
C 1.49 -0.60 -3.37
C -0.94 -0.31 3.75
S -2.79 -0.67 0.54
H 1.54 1.46 -4.02
C 0.92 0.81 -3.40
H -0.93 1.78 0.40
H -1.05 0.45 -1.49
C 0.64 -1.50 -2.48
H 0.17 -2.70 0.14
H 0.00 2.56 2.36
H -1.19 -2.27 -0.87
H 2.52 -0.57 -2.98
C -0.25 0.03 1.45
H 0.74 -0.38 1.69
H 1.49 -0.92 -0.60
H 0.01 -0.82 3.97
C -0.42 -1.85 -0.23
C -0.04 0.49 -1.08
C -1.08 -1.16 0.98
H 0.82 1.64 0.52
C 0.49 -0.94 -1.06
H 1.81 1.46 -1.56

### CN(C)[C@@H]1C[C@@H]2CCCN[C@@]2(N(C)C)C1, C12H25N3

Vibrational wavenumbers, cm⁻¹: 41, 90, 104, 149, 159, 201, 227, 241, 249, 258, 280, 308, 318, 320, 336, 357, 367, 412, 436, 468, 476, 507, 517, 535, 567, 604, 641, 716, 770, 816, 861, 864, 888, 914, 934, 940, 976, 1002, 1038, 1063, 1070, 1071, 1078, 1083, 1097, 1110, 1125, 1128, 1145, 1152, 1172, 1186, 1196, 1206, 1220, 1243, 1250, 1260, 1276, 1290, 1292, 1310, 1314, 1334, 1351, 1354, 1373, 1386, 1388, 1392, 1425, 1437, 1441, 1466, 1469, 1475, 1482, 1483, 1489, 1496, 1498, 1500, 1501, 1506, 1511, 1514, 1519, 1523, 1540, 2887, 2930, 2936, 2949, 2955, 2960, 3012, 3041, 3055, 3058, 3064, 3070, 3078, 3083, 3084, 3087, 3094, 3107, 3110, 3122, 3135, 3138, 3138, 3158, 3510
Zero-point energy: 974.0 kJ/mol
Entropy at 298.15 K (vibrations below 60 cm^-1 counted as 60): 496.4 J/(mol K)
Rotational constants (GHz): 1.023, 0.427, 0.382

40
CN(C)[C@@H]1C[C@@H]2CCCN[C@@]2(N(C)C)C1 C12H25N3
H 2.64 1.04 -0.51
N -2.46 0.05 -1.25
H -1.13 -1.57 0.11
H 1.78 -1.87 -2.06
H 0.13 -1.28 -1.87
H 1.49 -0.14 -1.95
H -0.11 1.03 -1.71
H -3.62 0.76 -2.82
C 1.31 -2.63 0.25
C -0.40 1.38 -0.72
H 2.15 2.66 -0.02
H 0.52 -0.03 2.71
C 2.49 -0.05 2.16
H 2.28 2.08 2.33
H 1.46 -2.72 1.32
N 1.11 -0.55 2.07
C -1.58 0.53 -0.19
C 2.72 1.37 1.63
C -3.60 -0.65 -0.68
C 0.57 -0.36 0.72
H 3.79 1.57 1.61
H -0.66 2.43 -0.80
H -3.50 1.89 -1.46
N 1.39 -1.22 -0.14
H 3.12 -0.75 1.60
H 2.79 -0.11 3.20
H -4.23 -1.02 -1.48
H -3.27 -1.50 -0.09
H -2.16 1.17 0.50
H -2.12 1.66 -2.56
C -0.95 -0.63 0.62
H 2.08 -3.18 -0.28
C 2.10 1.60 0.25
H -4.20 0.01 -0.04
H 0.34 -3.09 -0.01
H 0.25 1.63 1.24
C -2.95 1.15 -2.06
C 1.17 -1.11 -1.57
H -1.39 -0.71 1.61
C 0.66 1.14 0.35

### CN(C)[C@@H]1C[C@@H]2CCCN[C@]2(N(C)C)C1, C12H25N3

Vibrational wavenumbers, cm⁻¹: 44, 74, 90, 135, 141, 181, 197, 219, 245, 253, 265, 284, 309, 325, 334, 353, 388, 411, 443, 452, 488, 505, 513, 538, 556, 603, 643, 705, 746, 826, 860, 869, 892, 935, 940, 948, 970, 1018, 1040, 1052, 1064, 1069, 1075, 1082, 1101, 1108, 1118, 1133, 1136, 1156, 1168, 1183, 1193, 1200, 1223, 1227, 1255, 1260, 1284, 1291, 1307, 1313, 1315, 1328, 1357, 1366, 1374, 1380, 1391, 1402, 1408, 1440, 1441, 1466, 1471, 1477, 1483, 1487, 1493, 1494, 1497, 1501, 1504, 1504, 1508, 1510, 1514, 1518, 1521, 2874, 2924, 2931, 2942, 2951, 2986, 3023, 3039, 3050, 3054, 3058, 3067, 3079, 3080, 3082, 3082, 3085, 3090, 3101, 3116, 3122, 3130, 3131, 3137, 3559
Zero-point energy: 972.5 kJ/mol
Entropy at 298.15 K (vibrations below 60 cm^-1 counted as 60): 505.1 J/(mol K)
Rotational constants (GHz): 0.880, 0.455, 0.375

40
CN(C)[C@@H]1C[C@@H]2CCCN[C@]2(N(C)C)C1 C12H25N3
H 0.98 1.68 0.36
C -0.35 0.05 0.79
H 0.58 -2.65 2.57
C 1.06 0.61 0.51
C -1.04 0.09 -0.59
H -1.73 0.93 -0.66
H -1.63 2.65 2.54
H -1.47 2.58 0.78
H -2.41 -0.75 2.27
H 2.25 0.47 -1.31
H 3.04 0.65 1.35
H -1.06 -1.83 1.16
H -2.15 -0.43 -2.87
N -0.17 -1.35 1.14
C 0.10 0.21 -1.64
C 1.39 -0.01 -0.84
H -3.07 0.52 1.22
N -0.07 -0.71 -2.76
C -1.27 -0.37 -3.51
C 0.61 -1.58 2.35
H -1.22 0.65 -3.93
H -1.60 -0.83 -0.76
N -1.04 0.78 1.87
H -2.82 0.81 2.95
H 2.63 -1.24 3.00
H 1.97 -0.98 -3.13
H 2.47 -1.75 1.32
H 1.24 0.35 -4.05
H 0.20 -1.04 3.22
C 2.04 0.34 1.65
H 0.90 -1.34 -4.48
H 1.75 0.97 2.50
H -1.40 -1.08 -4.33
C 2.03 -1.12 2.09
H 0.11 1.25 -2.02
C -1.04 2.23 1.73
C -2.40 0.32 2.07
H 1.58 -1.08 -0.75
C 1.07 -0.66 -3.65
H -0.03 2.63 1.82

### CN(C)[C@@H]1C[C@@H]2CCNCC[C@@H]2N1, C10H21N3

Vibrational wavenumbers, cm⁻¹: 34, 76, 99, 170, 183, 232, 239, 254, 278, 298, 323, 354, 359, 403, 434, 491, 516, 530, 556, 576, 663, 714, 790, 856, 878, 887, 898, 933, 950, 978, 1024, 1039, 1040, 1061, 1068, 1090, 1096, 1114, 1118, 1127, 1151, 1176, 1189, 1197, 1204, 1220, 1255, 1264, 1269, 1281, 1306, 1319, 1325, 1336, 1353, 1364, 1372, 1381, 1387, 1398, 1416, 1433, 1440, 1454, 1472, 1477, 1491, 1494, 1495, 1499, 1504, 1508, 1509, 1510, 1523, 2890, 2927, 2930, 2937, 2946, 3008, 3022, 3027, 3031, 3035, 3070, 3074, 3079, 3086, 3087, 3088, 3098, 3136, 3153, 3451, 3533
Zero-point energy: 827.3 kJ/mol
Entropy at 298.15 K (vibrations below 60 cm^-1 counted as 60): 458.0 J/(mol K)
Rotational constants (GHz): 1.928, 0.426, 0.367

34
CN(C)[C@@H]1C[C@@H]2CCNCC[C@@H]2N1 C10H21N3
H 4.06 1.35 -0.32
C -1.58 0.35 -0.26
N 3.64 -0.56 0.30
H 2.85 -1.99 -1.07
N -0.49 1.29 -0.02
N -2.73 0.69 0.56
C 2.86 -1.76 0.01
H -4.09 2.24 0.84
H -3.41 -1.28 0.83
C 3.26 0.62 -0.45
C 0.48 -0.91 -0.43
H 1.03 -2.67 0.61
C -3.27 1.98 0.17
H -4.62 -0.02 1.06
H 0.57 -1.35 -1.42
H -3.66 1.97 -0.86
H 3.36 -2.59 0.51
H 4.62 -0.76 0.11
H -1.51 -1.85 -0.43
C -0.98 -1.02 0.04
H -1.84 0.41 -1.33
H 3.17 0.43 -1.53
C 1.95 1.23 0.06
H 1.42 -1.21 1.50
H -1.02 -1.17 1.13
H 1.94 2.30 -0.16
H 0.72 0.87 -1.63
C 1.43 -1.66 0.50
H -2.50 2.74 0.24
H -4.11 -0.46 -0.58
H 1.93 1.12 1.14
C 0.70 0.64 -0.57
C -3.77 -0.32 0.46
H -0.40 1.35 0.99

### CN(C)[C@@H]1C[C@H]2CCNCC[C@@H]2N1, C10H21N3

Vibrational wavenumbers, cm⁻¹: 47, 65, 91, 129, 198, 241, 254, 269, 276, 298, 320, 336, 394, 415, 435, 461, 500, 540, 558, 595, 664, 748, 781, 800, 848, 862, 885, 923, 938, 959, 971, 1017, 1043, 1057, 1069, 1080, 1091, 1103, 1114, 1123, 1138, 1181, 1185, 1190, 1202, 1224, 1239, 1253, 1260, 1297, 1308, 1314, 1328, 1347, 1355, 1359, 1378, 1391, 1399, 1408, 1417, 1430, 1432, 1456, 1465, 1480, 1485, 1488, 1491, 1496, 1504, 1505, 1511, 1516, 1528, 2936, 2960, 2964, 2967, 2979, 3017, 3020, 3024, 3031, 3048, 3065, 3068, 3071, 3075, 3082, 3083, 3112, 3114, 3122, 3554, 3565
Zero-point energy: 827.3 kJ/mol
Entropy at 298.15 K (vibrations below 60 cm^-1 counted as 60): 460.3 J/(mol K)
Rotational constants (GHz): 1.689, 0.474, 0.429

34
CN(C)[C@@H]1C[C@H]2CCNCC[C@@H]2N1 C10H21N3
C -1.56 -1.85 -3.04
H 0.53 1.16 -0.22
C 1.56 -1.03 1.02
C -1.58 0.67 -0.23
H 0.63 -0.39 -2.55
H -0.31 0.22 -3.93
C -0.23 0.78 0.48
C -1.57 -0.68 -0.95
N 1.68 0.70 2.82
H 1.66 2.54 1.76
H -0.25 1.14 -2.43
H -1.61 -1.73 -4.12
C 0.09 -0.68 0.81
H 2.70 0.80 0.98
C -0.28 0.14 -2.84
C -0.30 1.68 1.70
H 2.00 -1.23 0.04
H 3.29 -0.41 2.11
H 1.62 -1.96 1.59
H -2.36 0.66 0.53
C 1.01 1.93 2.42
H -1.79 1.49 -0.91
H -0.67 -2.37 -0.13
N -0.44 -1.41 -0.35
H -1.01 1.23 2.41
C 2.39 0.05 1.72
H -0.72 2.65 1.41
H -0.70 -2.49 -2.80
N -1.48 -0.55 -2.40
H -2.47 -2.37 -2.71
H -2.51 -1.21 -0.77
H 2.34 0.92 3.55
H -0.46 -0.92 1.72
H 0.82 2.52 3.31

### CN(C)[C@H]1C[C@H]2CCOCC[C@H]2C1, C11H21NO

Vibrational wavenumbers, cm⁻¹: 24, 73, 81, 164, 183, 224, 246, 254, 271, 306, 316, 349, 378, 406, 428, 482, 508, 517, 542, 573, 605, 714, 843, 864, 881, 896, 935, 943, 963, 1000, 1029, 1034, 1053, 1065, 1077, 1088, 1091, 1105, 1121, 1142, 1168, 1174, 1183, 1194, 1230, 1250, 1250, 1256, 1289, 1292, 1305, 1312, 1330, 1343, 1353, 1354, 1370, 1375, 1395, 1401, 1401, 1406, 1425, 1440, 1471, 1471, 1487, 1489, 1498, 1498, 1501, 1506, 1508, 1511, 1519, 2877, 2929, 2935, 2970, 2972, 3007, 3020, 3022, 3025, 3027, 3031, 3068, 3075, 3085, 3087, 3094, 3096, 3098, 3101, 3135, 3138
Zero-point energy: 822.6 kJ/mol
Entropy at 298.15 K (vibrations below 60 cm^-1 counted as 60): 461.0 J/(mol K)
Rotational constants (GHz): 1.963, 0.409, 0.355

34
CN(C)[C@H]1C[C@H]2CCOCC[C@H]2C1 C11H21NO
H 2.40 3.26 -0.25
H 0.53 -2.51 -0.64
C 1.21 2.82 2.12
H 0.23 2.12 -0.26
N 1.74 1.84 1.19
H 3.27 1.71 -0.24
H 2.02 3.23 2.71
H -1.08 -2.13 1.13
C 2.78 2.45 0.39
C 0.68 1.31 0.34
H -2.48 -1.13 1.47
H -1.66 -2.01 -2.69
C 1.15 0.21 -0.61
H -3.22 -1.64 -0.98
H 0.49 2.36 2.79
C -0.13 -0.49 -1.08
H 3.54 2.88 1.05
H -0.75 -3.52 -2.64
C 0.13 -1.94 -1.48
H -1.97 0.37 -0.36
C -1.17 -0.24 0.06
H -0.49 0.03 -1.98
C -1.83 -1.47 0.66
O -1.92 -3.24 -1.06
C -2.66 -2.30 -0.30
H -1.09 1.26 1.65
H 0.06 -0.07 1.84
C -0.42 0.59 1.11
H 0.91 -1.93 -2.25
C -1.08 -2.67 -2.04
H 1.77 -0.48 -0.03
H 1.75 0.57 -1.45
H -3.38 -2.90 0.25
H 0.71 3.66 1.60